Conformers of CC(C)(C)[C@H]1O[C@@H]1C(=O)O (computed, isolated molecules, atoms numbered as in the SMILES, hydrogens last, ±0.4 kJ/mol)

conformer,shape,ΔE (kJ/mol)
1,C1-C2-C5-O6 -169°; O6-C7-C8-O9 175°; C7-C8-O10-H22 6°; hydrogen bond O10-H···O6 2.00 Å,0.0
2,C1-C2-C5-O6 -169°; O6-C7-C8-O9 156°; C7-C8-O10-H22 -178°,2.7
3,C1-C2-C5-O6 -47°; O6-C7-C8-O9 -27°; C7-C8-O10-H22 178°,3.0